Bond lengths and angles of N[C@H]1c2nnnc(F)c2C[C@@H](S)[C@@H]1CS(N)(=O)=O, computed (isolated molecules, atoms numbered as in the SMILES, hydrogens last):

bond	length (Å)
N1-C2	1.454
C2-C3	1.507
C3:N4	1.343
N4:N5	1.310
N5:N6	1.329
N6:C7	1.310
C7-F8	1.325
C7:C9	1.384
C9-C10	1.498
C10-C11	1.527
C11-S12	1.815
C11-C13	1.536
C13-C14	1.528
C14-S15	1.775
S15-N16	1.640
S15=O17	1.433
S15=O18	1.431
C13-C2	1.539
C9:C3	1.383

angle	value (degrees)
N1-C2-C3	110.6
N1-C2-C13	110.8
C3-C2-C13	109.9
C2-C3-N4	116.6
C2-C3-C9	121.6
N4-C3-C9	121.8
C3-N4-N5	120.9
N4-N5-N6	120.9
N5-N6-C7	118.4
N6-C7-F8	115.7
N6-C7-C9	125.3
F8-C7-C9	118.9
C7-C9-C10	123.4
C7-C9-C3	112.6